Enthalpies of homolysis, computed (gas phase, 298.15 K, some bonds left out, ±0.5 kcal/mol)

**O=C1NC(OC(F)(F)F)C1O**

bond	radicals formed	enthalpy of homolysis (kcal/mol)
C-H	O=C1NC(OC(F)(F)F)[C]1O + [H]	93.3
C-O	O=C1[CH]C(OC(F)(F)F)N1 + [OH]	94.4
C-O	O=C1N[CH]C1O + [O]C(F)(F)F	99.5
C-O	[O]C1NC(=O)C1O + F[C](F)F	99.9
C-H	O=C1N[C](OC(F)(F)F)C1O + [H]	101.0
O-H	[O]C1C(=O)NC1OC(F)(F)F + [H]	102.7
C-F	O=C1NC(O[C](F)F)C1O + [F]	127.1

**O=C1NC(S)C1C1CCC1**

bond	radicals formed	enthalpy of homolysis (kcal/mol)
C-S	O=C1N[CH]C1C1CCC1 + [SH]	74.4
S-H	O=C1NC([S])C1C1CCC1 + [H]	87.3
C-C	O=C1[CH]C(S)N1 + [CH]1CCC1	92.2
C-H	O=C1N[C](S)C1C1CCC1 + [H]	94.6
C-H	O=C1NC(S)[C]1C1CCC1 + [H]	95.7
C-H	O=C1NC(S)C1[C]1CCC1 + [H]	97.9
C-H	O=C1NC(S)C1C1C[CH]C1 + [H]	100.4
C-H	O=C1NC(S)C1C1[CH]CC1 + [H]	100.8
N-H	O=C1[N]C(S)C1C1CCC1 + [H]	109.4

**O=C1NC(S)C1c1ccc([N+](=O)[O-])cc1**

bond	radicals formed	enthalpy of homolysis (kcal/mol)
C-S	O=C1N[CH]C1c1ccc([N+](=O)[O-])cc1 + [SH]	73.9
C-H	O=C1NC(S)[C]1c1ccc([N+](=O)[O-])cc1 + [H]	85.7
S-H	O=C1NC([S])C1c1ccc([N+](=O)[O-])cc1 + [H]	87.8
C-H	O=C1N[C](S)C1c1ccc([N+](=O)[O-])cc1 + [H]	95.0
C-C	O=C1[CH]C(S)N1 + O=[N+]([O-])c1cc[c]cc1	103.6
N-H	O=C1[N]C(S)C1c1ccc([N+](=O)[O-])cc1 + [H]	109.6
C-H	O=C1NC(S)C1c1[c]cc([N+](=O)[O-])cc1 + [H]	113.5
C-H	O=C1NC(S)C1c1c[c]c([N+](=O)[O-])cc1 + [H]	115.6